## Geometry (calculated, gas phase, Å, at the energy minimum)

22
C5H12N2O3
C -0.771 2.859 -0.061
H -0.882 0.206 1.965
C -0.429 0.878 1.241
H -2.515 0.850 -0.599
O 1.260 -1.158 1.458
H -3.310 2.182 0.261
H 0.476 1.317 1.653
H 0.159 3.244 0.353
H 1.468 -3.701 -2.203
H 1.600 -3.364 0.140
H -3.010 0.655 1.094
C 0.819 -0.906 0.363
O 1.112 -1.566 -0.757
N -1.338 1.878 0.848
H -0.568 2.445 -1.055
C -2.607 1.358 0.367
H -1.469 3.688 -0.167
C 2.047 -2.672 -0.567
N 2.307 -3.313 -1.799
O -0.034 0.070 0.078
H 2.960 -2.264 -0.144
H 2.726 -2.684 -2.467

Structure: CN(C)COC(=O)OCN

22
C7H12O2Si
O 2.405 -1.230 -0.393
H -0.339 -0.151 -2.577
C 1.512 0.953 0.141
C 2.320 -0.297 0.362
H -0.618 -1.704 -0.661
H -0.856 2.152 -0.565
O 2.956 -0.266 1.552
H -3.904 -1.591 1.611
C -0.930 -0.668 -0.568
H 3.429 -1.103 1.629
C 0.924 1.024 -1.236
C -0.329 0.242 -1.569
H 1.649 1.086 -2.036
Si -2.428 -1.556 1.635
H -0.517 2.313 -2.345
H 2.151 1.812 0.349
H -1.900 -2.892 1.294
H 0.730 0.962 0.902
H -2.016 -1.209 3.012
C -1.774 -0.326 0.417
H -2.084 0.713 0.487
C -0.381 1.737 -1.443

Structure: O=C(O)C[C@@H]1C[C@@H]1/C=C/[SiH3]

22
C7H12O2Si
H 0.314 1.518 1.297
H 2.646 0.439 -0.349
H -1.667 0.037 0.787
C 2.164 0.929 0.494
C -1.537 -2.478 -0.393
C -1.942 -1.170 -1.019
Si 3.179 1.588 1.892
H -1.564 1.380 -2.004
H 4.148 2.597 1.417
H -1.533 -4.313 -0.735
O -1.067 -2.620 0.703
C -1.413 0.014 -0.264
H -1.479 2.227 -0.393
H 2.268 2.215 2.871
H 3.947 0.517 2.560
C -1.289 1.329 -0.961
C -0.042 0.543 -0.609
H -1.601 -1.162 -2.055
O -1.791 -3.517 -1.217
C 0.828 1.035 0.468
H -3.034 -1.160 -1.058
H 0.464 0.053 -1.432

Structure: O=C(O)C[C@@H]1C[C@H]1/C=C/[SiH3]

22
C7H12O2Si
O -3.586 1.188 -0.696
H 2.143 -2.768 0.858
C 1.337 -0.869 0.827
H 2.963 -2.846 -2.065
H 0.591 0.273 -0.872
H 1.164 2.497 0.066
C 0.737 0.316 0.198
H 1.461 -0.790 1.905
H -4.266 0.505 -0.741
H -1.175 2.012 -0.767
C -1.469 1.671 0.227
C -2.593 0.682 0.066
C 1.059 1.682 0.768
H 0.692 -3.529 -1.815
H -0.525 0.713 1.954
H -1.876 2.546 0.738
C -0.300 1.095 0.968
O -2.641 -0.418 0.548
Si 1.633 -2.414 -1.589
H 1.198 -1.263 -2.405
C 1.726 -1.999 0.214
H 1.728 1.717 1.614

Structure: O=C(O)C[C@@H]1C[C@H]1/C=C\[SiH3]

25
C7H8BrN5O3S
H -0.367 3.622 3.125
H 3.008 0.222 -2.410
N -1.153 -1.827 -1.003
H 1.025 -1.442 -2.416
N -0.970 -2.518 -2.145
H 0.560 -2.400 0.014
O 2.062 0.197 -2.572
Br -3.180 -0.431 0.378
H -1.122 1.118 3.906
C 0.811 -0.388 -0.705
C 1.064 1.100 1.594
N 1.626 -0.916 -1.785
S 2.055 0.120 0.569
C -0.419 1.450 3.164
H -0.455 -1.190 0.829
C -0.046 -1.509 -0.126
N -3.054 -1.871 -2.048
C 0.947 2.448 1.722
H 0.487 1.216 -1.658
C -2.434 -1.431 -0.980
N -2.108 -2.540 -2.754
C -0.017 2.677 2.750
H 1.486 3.178 1.145
O 0.228 0.472 2.483
O -0.032 0.642 -1.078

Structure: ON[C@@](O)(Cn1nnnc1Br)Sc1ccco1

26
C11H12O3
O -2.013 -0.386 -2.893
C -0.789 -0.105 0.420
C -0.710 2.523 -1.025
H 0.335 1.471 -2.733
C 1.546 -1.344 1.406
H 2.998 -1.722 2.945
C 1.104 -0.132 1.931
C 0.796 -1.931 0.386
C -2.003 0.585 -0.143
H -2.590 1.920 -1.712
C -0.047 0.479 1.445
H 1.114 -2.878 -0.029
H -2.442 1.243 0.609
C -0.354 -1.323 -0.103
O 0.353 2.756 -1.559
C -1.274 0.500 -2.555
H -0.918 -1.798 -0.895
H 3.663 -1.686 1.317
H 2.731 -3.080 1.850
H -1.047 3.153 -0.186
H 1.660 0.336 2.732
H -2.760 -0.138 -0.438
C 2.802 -1.995 1.910
C -1.666 1.422 -1.398
O -0.112 0.716 -3.163
H -0.378 1.414 1.882

Structure: Cc1ccc(C[C@@H](C=O)C(=O)O)cc1